## Proton affinities (calculated, isolated molecules, 298.15 K, ±2 kJ/mol)

### CC(=O)NC1CCCCC1=O

| ion formed | atom | proton affinity (kJ/mol) |
| --- | --- | --- |
| CC(=[OH+])NC1CCCCC1=O | O | 908.8 |

### CC(=O)OC1CC(C#N)CCC1=O

| ion formed | atom | proton affinity (kJ/mol) |
| --- | --- | --- |
| CC(=[OH+])OC1CC(C#N)CCC1=O | O | 832.5 |
| CC(=O)OC1CC(C#[NH+])CCC1=O | N | 780.4 |
| CC(=O)[OH+]C1CC(C#N)CCC1=O | O | 768.2 |

### CC(=O)OC1CC(C(=O)O)CCC1=O

| ion formed | atom | proton affinity (kJ/mol) |
| --- | --- | --- |
| CC(=[OH+])OC1CC(C(=O)O)CCC1=O | O | 854.9 |
| CC(=O)OC1CC(C(=O)O)CCC1=[OH+] | O | 849.4 |
| CC(=O)OC1CC(C(O)=[OH+])CCC1=O | O | 816.8 |
| CC(=O)[OH+]C1CC(C(=O)O)CCC1=O | O | 797.2 |

### CC(=O)OC1CC(C(C)=O)CCC1=O

| ion formed | atom | proton affinity (kJ/mol) |
| --- | --- | --- |
| CC(=O)OC1CC(C(C)=[OH+])CCC1=O | O | 862.5 |
| CC(=O)C1CCC(=O)C(OC(C)=[OH+])C1 | O | 861.5 |
| CC(=O)[OH+]C1CC(C(C)=O)CCC1=O | O | 802.0 |

### CC(=O)OC1CC(C(C)C)CCC1=O

| ion formed | atom | proton affinity (kJ/mol) |
| --- | --- | --- |
| CC(=[OH+])OC1CC(C(C)C)CCC1=O | O | 871.2 |

### CC(=O)OC1CC(C(N)=O)CCC1=O

| ion formed | atom | proton affinity (kJ/mol) |
| --- | --- | --- |
| CC(=[OH+])OC1CC(C(N)=O)CCC1=O | O | 910.1 |
| CC(=O)OC1CC(C(N)=[OH+])CCC1=O | O | 878.6 |

### CC(=O)OC1CC(C=O)CCC1=O

| ion formed | atom | proton affinity (kJ/mol) |
| --- | --- | --- |
| CC(=[OH+])OC1CC(C=O)CCC1=O | O | 852.4 |
| CC(=O)[OH+]C1CC(C=O)CCC1=O | O | 793.8 |

### CC(=O)OC1CC(CN)CCC1=O

| ion formed | atom | proton affinity (kJ/mol) |
| --- | --- | --- |
| CC(=O)OC1CC(C[NH3+])CCC1=O | N | 931.7 |
| CC(=O)OC1CC(CN)CCC1=[OH+] | O | 858.3 |
| CC(=O)[OH+]C1CC(CN)CCC1=O | O | 801.1 |

### CC(=O)OC1CC(CO)CCC1=O

| ion formed | atom | proton affinity (kJ/mol) |
| --- | --- | --- |
| CC(=[OH+])OC1CC(CO)CCC1=O | O | 876.8 |
| CC(=O)OC1CC(CO)CCC1=[OH+] | O | 869.4 |

### CC(=O)OC1CC(S)CCC1=O

| ion formed | atom | proton affinity (kJ/mol) |
| --- | --- | --- |
| CC(=O)OC1CC(S)CCC1=[OH+] | O | 854.2 |
| CC(=[OH+])OC1CC(S)CCC1=O | O | 851.4 |
| CC(=O)[OH+]C1CC(S)CCC1=O | O | 784.3 |
| CC(=O)OC1CC([SH2+])CCC1=O | S | 776.7 |

### CC(=O)OC1CCC(=O)C(C#N)C1

| ion formed | atom | proton affinity (kJ/mol) |
| --- | --- | --- |
| CC(=[OH+])OC1CCC(=O)C(C#N)C1 | O | 812.5 |
| CC(=O)OC1CCC(=O)C(C#[NH+])C1 | N | 805.4 |
| CC(=O)OC1CCC(=[OH+])C(C#N)C1 | O | 787.3 |
| CC(=O)[OH+]C1CCC(=O)C(C#N)C1 | O | 759.6 |

### CC(=O)OC1CCC(=O)C(C(C)=O)C1

| ion formed | atom | proton affinity (kJ/mol) |
| --- | --- | --- |
| CC(=O)OC1CCC(=O)C(C(C)=[OH+])C1 | O | 880.9 |
| CC(=O)OC1CCC(=[OH+])C(C(C)=O)C1 | O | 871.1 |
| CC(=O)C1CC(OC(C)=[OH+])CCC1=O | O | 847.1 |
| CC(=O)[OH+]C1CCC(=O)C(C(C)=O)C1 | O | 764.9 |